Computed geometry (gas phase, Å, at the energy minimum):

CC(=O)c1cccc(/C=C/CCN)c1, C12H15NO

29
CC(=O)c1cccc(/C=C/CCN)c1 C12H15NO
H 1.82 -3.54 -0.68
C 0.85 -1.32 0.32
H -0.71 1.20 3.86
N -0.71 -4.06 -1.23
C 1.44 -2.93 -1.50
H -1.00 3.22 2.47
C 0.97 -1.61 -0.98
C 0.20 1.10 0.11
C -0.99 4.75 0.37
H 0.67 -0.88 -1.73
H -0.06 -3.08 -3.03
H -1.48 -4.54 -1.69
C 0.36 -0.05 0.88
H 0.16 -0.87 2.85
H -1.10 -3.22 -0.82
H 1.12 -2.08 1.05
H -0.36 5.10 1.19
C -0.43 3.48 -0.22
C 0.32 -3.69 -2.20
C -0.62 2.32 2.03
H -1.99 4.57 0.78
H -1.04 5.50 -0.40
C -0.29 2.28 0.67
H 2.26 -2.78 -2.21
H 0.72 -4.61 -2.63
H 0.46 1.12 -0.94
C 0.03 0.01 2.24
C -0.46 1.18 2.81
O -0.11 3.42 -1.39

Rotational constants (GHz): 1.262, 0.303, 0.262

CC(=O)c1cccc(/C=C\CF)c1, C11H11FO

24
CC(=O)c1cccc(/C=C\CF)c1 C11H11FO
O 2.74 -0.22 2.55
H 0.88 2.12 1.74
H -0.01 1.14 2.88
H 1.63 -3.44 -0.88
H -0.27 1.74 -1.52
C 0.99 1.39 2.54
C -1.84 -0.46 -1.48
H 1.56 1.81 3.35
C 1.70 0.15 2.04
H -2.52 -1.25 -1.78
C 1.10 -0.61 0.90
C -0.07 -0.17 0.27
C 1.16 -2.52 -0.56
F -1.63 2.59 -0.30
C -0.00 -2.09 -1.18
H -3.13 0.98 -2.27
H -0.57 0.72 0.61
H -0.43 -2.67 -1.98
H 2.62 -2.10 0.98
C -0.62 -0.90 -0.79
C -2.18 0.81 -1.78
H -1.49 2.77 -2.29
C -1.32 2.00 -1.54
C 1.71 -1.78 0.48

Rotational constants (GHz): 1.061, 0.608, 0.402

CC(=O)c1cccc(/C=C/C[N+](=O)[O-])c1, C11H11NO3

26
CC(=O)c1cccc(/C=C/C[N+](=O)[O-])c1 C11H11NO3
H -3.61 0.69 -0.21
H 4.18 -0.95 0.02
C 3.68 -1.75 -0.52
C -3.48 3.15 0.65
C -1.63 1.39 0.25
C 2.21 -1.56 -0.61
O -1.18 3.57 1.04
C -0.27 1.06 0.28
O 4.72 -2.93 1.21
H 4.14 -1.89 -1.50
H -2.85 -1.56 -0.89
H -3.58 4.18 0.97
C -2.56 0.45 -0.18
N 4.00 -3.02 0.22
H 1.66 -2.32 -1.14
H -3.89 3.03 -0.35
O 3.51 -4.05 -0.22
H -0.47 -2.14 -0.82
C -0.78 -1.15 -0.53
H 0.43 1.80 0.62
C 0.17 -0.21 -0.11
C -2.02 2.77 0.68
H 2.21 0.24 0.45
C 1.60 -0.50 -0.06
H -4.05 2.50 1.32
C -2.13 -0.82 -0.56

Rotational constants (GHz): 1.653, 0.211, 0.192

CC(=O)c1cccc(/C=C/Cc2ccccc2)c1, C17H16O

34
CC(=O)c1cccc(/C=C/Cc2ccccc2)c1 C17H16O
H -4.42 2.32 -2.28
C -4.65 2.45 -0.15
H 4.88 0.45 0.58
C 1.03 0.05 0.27
H 5.91 -1.72 0.52
H -4.73 2.29 1.99
H 5.98 -0.86 -1.02
C 2.97 1.32 0.97
C -3.76 0.60 1.11
H 0.94 1.96 1.23
H -0.56 -2.15 0.00
H 1.50 -1.81 -0.72
C -3.58 0.61 -1.29
C -4.23 1.84 -1.33
H -2.86 -1.93 -0.91
H -2.95 -1.92 0.83
C -2.61 -1.34 -0.03
C 4.13 -1.90 -0.67
C 3.81 0.33 0.49
C -1.11 -1.21 0.05
C 3.27 -0.80 -0.11
H 3.38 2.21 1.44
C -0.43 -0.07 0.18
H -5.16 3.40 -0.18
H -0.99 0.86 0.27
H -3.26 0.14 -2.20
C 1.89 -0.94 -0.22
H -3.57 0.11 2.06
O 3.63 -2.86 -1.20
C 1.59 1.19 0.86
C -3.34 -0.03 -0.07
C -4.41 1.83 1.07
C 5.62 -1.77 -0.53
H 6.09 -2.64 -0.99

Rotational constants (GHz): 1.072, 0.162, 0.150

CC(C)(C)C/C=C/c1cccc(C2CC2)c1, C16H22

38
CC(C)(C)C/C=C/c1cccc(C2CC2)c1 C16H22
H -2.54 -0.42 0.66
H -3.60 2.51 2.74
H -3.79 -0.46 1.91
H -0.81 -0.76 2.47
H -0.65 2.44 2.27
C -2.18 0.93 2.33
H 1.18 -0.86 -0.45
C 2.39 -3.28 -1.16
H 0.02 2.14 -3.26
H -1.12 2.03 -1.15
H -0.65 0.42 3.79
H -3.69 1.15 3.86
H 0.45 0.56 1.01
H -3.71 0.90 0.79
C 1.27 -0.41 -1.43
C 2.21 -0.41 -3.64
H 2.87 -0.85 -4.37
C -0.32 1.20 0.58
H -2.02 -0.69 3.75
C -3.11 0.19 1.36
C 2.93 -2.19 -2.05
H 3.26 -1.64 0.07
H -1.86 2.60 1.00
C 0.61 1.27 -3.01
H -2.36 2.31 3.99
C -1.24 1.87 1.54
C -0.37 1.36 -0.74
C 2.13 -0.99 -2.37
C -1.36 -0.08 3.13
C 3.50 -2.40 -0.67
H 4.49 -2.82 -0.59
C -3.01 1.78 3.29
C 0.51 0.72 -1.73
C 1.46 0.71 -3.96
H 1.53 1.14 -4.94
H 1.40 -3.12 -0.75
H 2.62 -4.30 -1.41
H 3.56 -2.53 -2.87

Rotational constants (GHz): 0.861, 0.242, 0.201

CC(C)(C)C/C=C\c1cccc(S(C)(=O)=O)c1, C14H20O2S

37
CC(C)(C)C/C=C\c1cccc(S(C)(=O)=O)c1 C14H20O2S
H -3.37 0.44 -0.14
C -0.69 -1.58 -1.12
O 2.63 1.01 3.64
H 1.03 -3.30 -2.36
C 0.22 -1.29 -2.34
H -1.01 -2.48 -3.68
H 3.15 3.34 2.13
H 0.21 1.08 4.53
H -3.39 0.11 2.41
H 1.60 3.53 3.00
H 0.13 -1.40 -4.49
H 2.07 -2.09 -3.12
H 1.94 -2.17 -1.36
C 1.39 -2.27 -2.29
H -2.64 -0.91 -1.88
O 2.63 0.73 1.17
S 2.07 1.31 2.36
C 2.10 3.06 2.15
H 0.26 0.70 0.27
H -0.98 -2.64 -1.19
C -0.32 0.90 3.61
H -0.11 -1.48 -0.21
H -0.04 0.86 -2.21
H 1.34 0.35 -3.18
C -0.29 0.66 1.19
C -0.55 -1.49 -3.64
C -1.68 0.61 3.60
H 1.43 0.26 -1.42
H -1.34 -0.74 -3.76
H -2.23 0.58 4.53
C 0.77 0.13 -2.28
C -2.37 0.02 -0.06
C 0.35 0.93 2.39
C -1.65 0.34 1.18
C -2.34 0.34 2.40
C -1.95 -0.78 -1.05
H 1.62 3.32 1.21

Rotational constants (GHz): 0.606, 0.277, 0.211